# Conformers (computed, gas phase, atoms numbered as in the SMILES, hydrogens last, machine-learned potential, ±0.004 eV)

## CCN(C)C(=O)CF

conformer: shape | relative energy (eV)
1: C1-C2-N3-C4 86°; C2-N3-C5-O6 5°; N3-C5-C7-F8 43° | 0.000
2: C1-C2-N3-C4 73°; C2-N3-C5-O6 -177°; N3-C5-C7-F8 51° | 0.005
3: C1-C2-N3-C4 79°; C2-N3-C5-O6 -6°; N3-C5-C7-F8 179° | 0.079
4: C1-C2-N3-C4 76°; C2-N3-C5-O6 171°; N3-C5-C7-F8 179° | 0.084

18
CCN(C)C(=O)CF conformer 1, 0.000 eV
C -0.1272 -0.4061 2.2731
C 0.3980 0.6309 1.2943
N 0.0508 0.3142 -0.0842
C -1.2460 0.7599 -0.5570
C 0.9107 -0.4510 -0.7900
O 1.9158 -0.9504 -0.3018
C 0.6087 -0.7114 -2.2560
F 0.1850 0.4272 -2.9235
H 0.3187 -1.3743 2.0561
H 0.1289 -0.1280 3.2944
H -1.2113 -0.4975 2.2099
H 1.4819 0.6833 1.3542
H -0.0093 1.6186 1.5136
H -1.2190 1.8021 -0.8744
H -1.5881 0.1560 -1.3896
H -1.9656 0.6571 0.2540
H -0.1634 -1.4748 -2.3618
H 1.5315 -1.0559 -2.7112

18
CCN(C)C(=O)CF conformer 2, 0.005 eV
C -0.0263 -1.9656 0.4348
C -0.4203 -0.5564 0.8466
N -0.4311 0.3811 -0.2660
C -1.5254 0.2590 -1.2107
C 0.5125 1.3251 -0.4945
O 0.4482 2.1373 -1.4064
C 1.6973 1.4038 0.4569
F 2.3065 0.1716 0.6490
H -0.7027 -2.3555 -0.3243
H 0.9863 -1.9734 0.0389
H -0.0693 -2.6320 1.2953
H 0.2523 -0.1922 1.6162
H -1.4259 -0.5591 1.2727
H -1.3865 -0.5999 -1.8680
H -2.4593 0.1346 -0.6637
H -1.5670 1.1603 -1.8120
H 2.4187 2.0750 0.0035
H 1.3921 1.7861 1.4317

18
CCN(C)C(=O)CF conformer 3, 0.079 eV
C -1.4160 0.0931 -1.7582
C -0.1183 0.7559 -1.3234
N 0.4076 0.1967 -0.0855
C 1.1191 -1.0619 -0.1745
C -0.0799 0.6943 1.0847
O -0.8348 1.6446 1.1398
C 0.3966 -0.0048 2.3538
F -0.1489 0.6059 3.4466
H -2.1781 0.2362 -0.9945
H -1.7741 0.5342 -2.6872
H -1.2809 -0.9756 -1.9237
H 0.6524 0.6392 -2.0857
H -0.2795 1.8170 -1.1561
H 0.4457 -1.9149 -0.2893
H 1.7794 -1.0291 -1.0390
H 1.7375 -1.2250 0.7030
H 1.4832 0.0460 2.4359
H 0.0889 -1.0516 2.3531

18
CCN(C)C(=O)CF conformer 4, 0.084 eV
C 1.8992 0.1189 0.4936
C 0.7370 0.8179 -0.1981
N -0.5624 0.3262 0.2262
C -1.0385 0.7529 1.5279
C -1.2176 -0.6955 -0.3926
O -2.2191 -1.2174 0.0541
C -0.6357 -1.1434 -1.7315
F -1.3668 -2.1879 -2.2212
H 1.8424 0.2461 1.5731
H 2.8484 0.5316 0.1546
H 1.8925 -0.9492 0.2791
H 0.8259 0.7208 -1.2778
H 0.7656 1.8873 0.0159
H -0.9142 1.8311 1.6171
H -0.4935 0.2658 2.3385
H -2.0877 0.4930 1.6142
H -0.6736 -0.3266 -2.4540
H 0.3983 -1.4714 -1.6192

## CCN(C)C(=O)CN

1: C1-C2-N3-C4 -80°; C2-N3-C5-O6 6°; N3-C5-C7-N8 -179°; C5-C7-N8-H19 55° | 0.000
2: C1-C2-N3-C4 -77°; C2-N3-C5-O6 5°; N3-C5-C7-N8 -177°; C5-C7-N8-H19 -51° | 0.001
3: C1-C2-N3-C4 -76°; C2-N3-C5-O6 -171°; N3-C5-C7-N8 -179°; C5-C7-N8-H19 57° | 0.004
4: C1-C2-N3-C4 84°; C2-N3-C5-O6 -4°; N3-C5-C7-N8 68°; C5-C7-N8-H19 60° | 0.074
5: C1-C2-N3-C4 84°; C2-N3-C5-O6 -178°; N3-C5-C7-N8 -78°; C5-C7-N8-H19 -176° | 0.075